Calculated bonds broken and formed (gas phase, 298.15 K, bond dissociation enthalpies in kcal/mol, ±0.5 kcal/mol):

COCCC(O)C#N + F -> COCCC(O)F + C#N; broken C-C in COCCC(O)C#N 113.5, F-H in F 136.3; formed C-F in COCCC(O)F 116.0, C-H in C#N 126.3; ΔH 249.8 - 242.3 = 7.5 kcal/mol

COCCC(O)C=O + F -> O=CF + COCCCO; broken C-C in COCCC(O)C=O 79.9, F-H in F 136.3; formed C-F in O=CF 120.5, C-H in COCCCO 93.5; ΔH 216.2 - 214.0 = 2.2 kcal/mol